## Electron affinities of radicals, calculated (gas phase, 298.15 K, ±0.5 kcal/mol)

radical: anion; electron affinity (kcal/mol)
- CCC[C](N)C#N: CCC[C-](N)C#N; 21.1
- C=C(CC(C)(C[NH])c1ncc(N)s1)C(C)=O: C=C(CC(C)(C[NH-])c1ncc(N)s1)C(C)=O; 36.5
- CCCC([NH])C#N: CCCC([NH-])C#N; 38.7
- COC(=O)[CH]NC(=O)OCBr: COC(=O)[CH-]NC(=O)OCBr; 41.9
- C=C(CC(C)(CN)c1ncc([NH])s1)C(C)=O: C=C(CC(C)(CN)c1ncc([NH-])s1)C(C)=O; 43.2
- C#CCC(=O)[CH]F: C#CCC(=O)[CH-]F; 46.5
- O=C[C]1CCN([N+](=O)[O-])CC1: O=C[C-]1CCN([N+](=O)[O-])CC1; 49.8
- [CH2]C(=O)c1ccc(C(C)C)nn1: [CH2-]C(=O)c1ccc(C(C)C)nn1; 50.5
- [CH2]C(=O)C(=C)CC(C)(CN)c1ncc(N)s1: C=C(CC(C)(CN)c1ncc(N)s1)C([CH2-])=O; 53.2
- C#C[CH]C(=O)CF: C#C[CH-]C(=O)CF; 54.7
- O=C([CH]F)C[N+](=O)[O-]: O=C([CH-]F)C[N+](=O)[O-]; 57.5
- C[N]C(=O)OC: C[N-]C(=O)OC; 59.2
- C=CC[N]C(=O)OCC(C)C: C=CC[N-]C(=O)OCC(C)C; 64.1
- COC(=O)C[N]C(=O)OCBr: COC(=O)C[N-]C(=O)OCBr; 78.3
- [C]#CCC(=O)CF: [C-]#CCC(=O)CF; 80.4
- [O]C(=O)CO[N+](=O)[O-]: O=C([O-])CO[N+](=O)[O-]; 96.4